Conformers of C=C[C@@]1(C#Cc2[nH]ncc2C)[C@@H]2C[C@@](Cl)(S(N)(=O)=O)C[C@@H]21, computed (gas phase, atoms numbered as in the SMILES, hydrogens last, from a machine-learned potential, ±0.4 kJ/mol)

| conformer | shape | ΔE (kJ/mol) |
| --- | --- | --- |
| 1 | C1-C2-C3-C4 0°; C13-C14-S16-N17 -64°; C14-S16-N17-H33 -100° | 0.00 |
| 2 | C1-C2-C3-C4 180°; C13-C14-S16-N17 180°; C14-S16-N17-H33 103° | 2.56 |
| 3 | C1-C2-C3-C4 132°; C13-C14-S16-N17 -180°; C14-S16-N17-H33 103° | 3.13 |
| 4 | C1-C2-C3-C4 -180°; C13-C14-S16-N17 -65°; C14-S16-N17-H33 -100° | 4.32 |
| 5 | C1-C2-C3-C4 135°; C13-C14-S16-N17 -64°; C14-S16-N17-H33 -101° | 5.90 |